Bond dissociation enthalpy by substituent (computed, gas phase, 298.15 K, machine-learned potential, ±2 kJ/mol)

substituent: molecule, product, bond dissociation enthalpy (kJ/mol)
tert-butyl: COC(=O)CNCC(C)(C)C, COC(=O)[CH]NCC(C)(C)C + [H], 329.0
ethyl: CCCNCC(=O)OC, CCCN[CH]C(=O)OC + [H], 330.6
H: CNCC(=O)OC, CN[CH]C(=O)OC + [H], 333.0
benzyl: COC(=O)CNCCc1ccccc1, COC(=O)[CH]NCCc1ccccc1 + [H], 333.1
methyl: CCNCC(=O)OC, CCN[CH]C(=O)OC + [H], 333.3
vinyl: C=CCNCC(=O)OC, C=CCN[CH]C(=O)OC + [H], 335.2
hydroxy: COC(=O)CNCO, COC(=O)[CH]NCO + [H], 336.8
acetyl: COC(=O)CNCC(C)=O, COC(=O)[CH]NCC(C)=O + [H], 336.9
mercapto: COC(=O)CNCS, COC(=O)[CH]NCS + [H], 337.2
trifluoromethyl: COC(=O)CNCC(F)(F)F, COC(=O)[CH]NCC(F)(F)F + [H], 339.2
ethynyl: C#CCNCC(=O)OC, C#CCN[CH]C(=O)OC + [H], 339.4
hydroxymethyl: COC(=O)CNCCO, COC(=O)[CH]NCCO + [H], 341.2
methylthio: COC(=O)CNCSC, COC(=O)[CH]NCSC + [H], 341.2
carboxy: COC(=O)CNCC(=O)O, COC(=O)[CH]NCC(=O)O + [H], 341.2
acetoxy: COC(=O)CNCOC(C)=O, COC(=O)[CH]NCOC(C)=O + [H], 341.9
fluoro: COC(=O)CNCF, COC(=O)[CH]NCF + [H], 344.1
chloro: COC(=O)CNCCl, COC(=O)[CH]NCCl + [H], 347.8
bromo: COC(=O)CNCBr, COC(=O)[CH]NCBr + [H], 348.4
methylsulfonyl: COC(=O)CNCS(C)(=O)=O, COC(=O)[CH]NCS(C)(=O)=O + [H], 348.5
nitro: COC(=O)CNC[N+](=O)[O-], COC(=O)[CH]NC[N+](=O)[O-] + [H], 350.8

aminomethyl: NCc1cccc(C(=O)OCC=O)c1, NCc1cccc(C([O])=O)c1 + [CH2]C=O, 332.9
dimethylamino: CN(C)c1cccc(C(=O)OCC=O)c1, CN(C)c1cccc(C([O])=O)c1 + [CH2]C=O, 333.0
methyl: Cc1cccc(C(=O)OCC=O)c1, Cc1cccc(C([O])=O)c1 + [CH2]C=O, 333.1
tert-butyl: CC(C)(C)c1cccc(C(=O)OCC=O)c1, CC(C)(C)c1cccc(C([O])=O)c1 + [CH2]C=O, 333.2
amino: Nc1cccc(C(=O)OCC=O)c1, Nc1cccc(C([O])=O)c1 + [CH2]C=O, 333.4
vinyl: C=Cc1cccc(C(=O)OCC=O)c1, C=Cc1cccc(C([O])=O)c1 + [CH2]C=O, 333.4
methoxy: COc1cccc(C(=O)OCC=O)c1, COc1cccc(C([O])=O)c1 + [CH2]C=O, 333.5
phenyl: O=CCOC(=O)c1cccc(-c2ccccc2)c1, [CH2]C=O + [O]C(=O)c1cccc(-c2ccccc2)c1, 333.8
hydroxy: O=CCOC(=O)c1cccc(O)c1, [CH2]C=O + [O]C(=O)c1cccc(O)c1, 334.4
acetamido: CC(=O)Nc1cccc(C(=O)OCC=O)c1, CC(=O)Nc1cccc(C([O])=O)c1 + [CH2]C=O, 334.4
acetoxy: CC(=O)Oc1cccc(C(=O)OCC=O)c1, CC(=O)Oc1cccc(C([O])=O)c1 + [CH2]C=O, 334.8
methoxycarbonyl: COC(=O)c1cccc(C(=O)OCC=O)c1, COC(=O)c1cccc(C([O])=O)c1 + [CH2]C=O, 335.1
fluoro: O=CCOC(=O)c1cccc(F)c1, [CH2]C=O + [O]C(=O)c1cccc(F)c1, 335.8
chloro: O=CCOC(=O)c1cccc(Cl)c1, [CH2]C=O + [O]C(=O)c1cccc(Cl)c1, 336.2
carboxy: O=CCOC(=O)c1cccc(C(=O)O)c1, [CH2]C=O + [O]C(=O)c1cccc(C(=O)O)c1, 336.2
bromo: O=CCOC(=O)c1cccc(Br)c1, [CH2]C=O + [O]C(=O)c1cccc(Br)c1, 336.4
carbamoyl: NC(=O)c1cccc(C(=O)OCC=O)c1, NC(=O)c1cccc(C([O])=O)c1 + [CH2]C=O, 336.8
trifluoromethyl: O=CCOC(=O)c1cccc(C(F)(F)F)c1, [CH2]C=O + [O]C(=O)c1cccc(C(F)(F)F)c1, 337.9
cyano: N#Cc1cccc(C(=O)OCC=O)c1, N#Cc1cccc(C([O])=O)c1 + [CH2]C=O, 339.5
methylsulfonyl: CS(=O)(=O)c1cccc(C(=O)OCC=O)c1, CS(=O)(=O)c1cccc(C([O])=O)c1 + [CH2]C=O, 340.1

isopropyl: CC(C)N1CCC(CO)C1, CC(C)N1C[CH]C(CO)C1 + [H], 410.3
H: OCC1CCNC1, OCC1[CH]CNC1 + [H], 410.7
methylthio: CSN1CCC(CO)C1, CSN1C[CH]C(CO)C1 + [H], 410.9
acetamido: CC(=O)NN1CCC(CO)C1, CC(=O)NN1C[CH]C(CO)C1 + [H], 411.0
ethyl: CCN1CCC(CO)C1, CCN1C[CH]C(CO)C1 + [H], 411.0
phenyl: OCC1CCN(c2ccccc2)C1, OCC1[CH]CN(c2ccccc2)C1 + [H], 411.1
dimethylamino: CN(C)N1CCC(CO)C1, CN(C)N1C[CH]C(CO)C1 + [H], 411.1
ethynyl: C#CN1CCC(CO)C1, C#CN1C[CH]C(CO)C1 + [H], 411.2
trifluoromethyl: OCC1CCN(C(F)(F)F)C1, OCC1[CH]CN(C(F)(F)F)C1 + [H], 411.3
vinyl: C=CN1CCC(CO)C1, C=CN1C[CH]C(CO)C1 + [H], 411.5
benzyl: OCC1CCN(Cc2ccccc2)C1, OCC1[CH]CN(Cc2ccccc2)C1 + [H], 411.7
mercapto: OCC1CCN(S)C1, OCC1[CH]CN(S)C1 + [H], 412.0
amino: NN1CCC(CO)C1, NN1C[CH]C(CO)C1 + [H], 412.1
chloro: OCC1CCN(Cl)C1, OCC1[CH]CN(Cl)C1 + [H], 413.0
acetoxy: CC(=O)ON1CCC(CO)C1, CC(=O)ON1C[CH]C(CO)C1 + [H], 413.2
methoxy: CON1CCC(CO)C1, CON1C[CH]C(CO)C1 + [H], 413.2
methylsulfonyl: CS(=O)(=O)N1CCC(CO)C1, CS(=O)(=O)N1C[CH]C(CO)C1 + [H], 413.4
nitro: O=[N+]([O-])N1CCC(CO)C1, O=[N+]([O-])N1C[CH]C(CO)C1 + [H], 414.7
carboxy: O=C(O)N1CCC(CO)C1, O=C(O)N1C[CH]C(CO)C1 + [H], 414.8
carbamoyl: NC(=O)N1CCC(CO)C1, NC(=O)N1C[CH]C(CO)C1 + [H], 415.4